**Geometry and vibrations (calculated, isolated molecules, Å, at the energy minimum)**

NN[C@H]1CC[C@]2(NN)CN[C@H]3SCN[C@]32C1, C9H20N6S

Harmonic vibrations (cm^-1): 52, 71, 113, 139, 160, 178, 196, 210, 221, 250, 270, 304, 314, 354, 361, 371, 399, 446, 461, 482, 505, 523, 552, 583, 595, 677, 690, 706, 779, 801, 807, 821, 846, 863, 868, 894, 943, 963, 971, 978, 997, 1016, 1029, 1036, 1058, 1084, 1103, 1128, 1142, 1152, 1159, 1173, 1177, 1188, 1196, 1228, 1237, 1263, 1282, 1286, 1291, 1300, 1318, 1329, 1331, 1338, 1347, 1366, 1386, 1394, 1420, 1439, 1488, 1492, 1493, 1501, 1506, 1512, 1522, 1548, 1662, 1671, 2948, 3021, 3034, 3035, 3048, 3064, 3072, 3077, 3082, 3099, 3102, 3143, 3453, 3464, 3469, 3496, 3514, 3574, 3584, 3585
Zero-point energy: 200.4 kcal/mol
Entropy at 298.15 K (vibrations below 60 cm^-1 counted as 60): 503.3 J/(mol K)
Rotational constants (GHz): 0.595, 0.454, 0.344

36
C9H20N6S
H 1.2684 -0.2329 -1.3600
H -2.2761 -0.5217 0.4275
H -1.8583 -2.2262 0.5416
H -1.4411 -1.1865 2.7911
C -0.2480 -0.9112 1.0041
C -1.5044 -1.2568 0.1912
H -1.1896 1.7678 -4.0095
N 1.6975 0.6381 1.0419
H -1.3190 -0.4187 -3.6792
H 0.8356 -2.3262 0.0377
H 2.7471 2.2982 1.7516
C -0.5860 1.4733 1.0695
H 0.7972 1.4584 -1.3764
H 1.6958 0.3145 2.0020
N -0.5227 0.0170 -3.2257
C -0.6697 -0.5130 2.4159
C 1.9841 2.0474 1.0205
C -1.2778 -1.2757 -1.3157
H -2.2105 -1.5406 -1.8203
H 2.3114 2.3622 0.0332
S 0.4183 2.9464 1.4187
N -0.3120 1.3309 -3.7488
H 0.1845 -0.5713 3.0939
H -0.5422 -2.0332 -1.6018
H -1.0601 1.4126 3.0663
N 1.7668 -2.0185 1.8048
H -1.5723 0.8250 -1.5793
H 1.9994 -2.9618 2.0789
C 0.3659 0.4091 0.4625
H 2.5409 -1.6225 1.2830
N 0.5918 -2.1033 0.9953
N -1.2027 0.8446 2.2456
C -0.7901 0.0807 -1.7922
H -1.3591 1.7841 0.3680
H 0.2539 1.2450 -4.5804
C 0.4831 0.4648 -1.0557

NN[C@H]1CC[C@@]2(NN)CN[C@@H]3SCN[C@]32C1, C9H20N6S

Harmonic vibrations (cm^-1): 87, 96, 119, 145, 159, 183, 220, 252, 259, 270, 296, 310, 334, 346, 375, 380, 402, 422, 465, 487, 516, 565, 592, 607, 621, 667, 685, 754, 800, 808, 823, 846, 850, 858, 887, 920, 939, 944, 966, 984, 996, 1003, 1024, 1033, 1055, 1072, 1090, 1110, 1125, 1134, 1144, 1162, 1173, 1192, 1197, 1219, 1243, 1249, 1275, 1283, 1297, 1303, 1314, 1324, 1328, 1342, 1347, 1363, 1364, 1393, 1395, 1443, 1482, 1488, 1495, 1498, 1510, 1519, 1524, 1539, 1678, 1700, 2909, 2981, 3045, 3070, 3084, 3087, 3096, 3108, 3124, 3131, 3131, 3146, 3438, 3472, 3493, 3502, 3503, 3527, 3543, 3574
Zero-point energy: 201.0 kcal/mol
Entropy at 298.15 K (vibrations below 60 cm^-1 counted as 60): 489.4 J/(mol K)
Rotational constants (GHz): 0.582, 0.558, 0.343

36
C9H20N6S
C 1.3594 -1.2892 0.7906
H -1.5638 -1.0667 -0.9406
C -0.3921 0.4459 1.1098
H 2.9870 -2.1503 -1.7180
H 1.4843 1.7250 -0.5815
H 0.4959 -3.1359 -1.8216
H 2.2768 -1.0090 0.2782
S -1.1513 1.9357 -2.4979
N 1.1518 -2.6824 -1.1986
N -2.0008 1.9471 0.3539
N 2.0537 -1.9534 -2.0546
H -2.2674 -0.2994 0.9002
N 1.0660 0.9493 -1.0814
H -1.8404 -1.6414 3.0021
N -1.6810 -0.6680 2.7843
C -0.2250 0.5851 -0.4343
C -1.0514 1.7816 1.4999
H 1.6704 0.6949 1.6514
C -1.0158 1.8692 -0.7068
C 0.3792 -1.8399 -0.2815
H -0.3013 -2.5263 0.2154
H -0.2927 2.6745 -0.5090
C -0.5177 -0.7860 -1.0281
H 1.6105 -2.1344 1.4298
H 0.7956 0.6471 -3.1705
N -1.4221 -0.5961 1.3748
H -0.2812 -0.7964 -2.0907
H 1.9119 -0.9562 -1.9108
H 1.2948 2.2842 -2.7043
C 0.9057 -0.0845 1.6681
H -2.5291 -0.1661 3.0206
H -1.5760 1.7257 2.4496
H -2.4459 2.8560 0.3811
C 0.6805 1.4320 -2.4288
H 0.7623 -0.3799 2.7050
H -0.3308 2.6085 1.5442

O=C[C@H](F)Cc1ccncc1, C8H8FNO

Harmonic vibrations (cm^-1): 35, 62, 82, 94, 204, 245, 328, 384, 391, 459, 500, 548, 647, 678, 760, 795, 845, 864, 890, 928, 982, 1005, 1008, 1021, 1066, 1094, 1112, 1120, 1212, 1239, 1247, 1275, 1309, 1343, 1374, 1383, 1409, 1448, 1477, 1533, 1611, 1650, 1788, 2970, 3060, 3071, 3120, 3174, 3176, 3197, 3201
Zero-point energy: 92.1 kcal/mol
Entropy at 298.15 K (vibrations below 60 cm^-1 counted as 60): 415.1 J/(mol K)
Rotational constants (GHz): 1.967, 0.799, 0.655

19
C8H8FNO
H -1.5272 1.7990 0.0886
O 2.4851 -1.1612 -1.2071
H 1.2238 0.6574 -2.8195
C -1.5165 0.8137 1.9950
C 2.2041 -0.0008 -1.0490
C -1.2487 0.9094 0.6358
F 0.9357 1.9575 -1.3201
C -0.2835 -1.2602 0.7652
H -0.3447 -2.1146 2.7345
C -0.2820 -0.0894 -1.4714
N -1.2014 -0.2474 2.7429
H -0.1745 -1.0950 -1.8773
C -0.6169 -0.1512 -0.0070
H 0.2125 -2.1129 0.3221
H 2.7879 0.6669 -0.3947
C -0.5938 -1.2593 2.1201
C 1.0223 0.6423 -1.7466
H -2.0089 1.6279 2.5108
H -1.0733 0.4178 -2.0223